Calculated isomers (isolated molecules, 298.15 K, from a machine-learned potential, ±0.01 eV)

C8H13NO3:

| isomer | enthalpy above the lowest of these (eV) |
| --- | --- |
| C=C[C@H](COC)O/C=C/C(N)=O | 0.020 |
| C=C[C@H](COC)O/C=C\C(N)=O | 0.000 |

C10H16F3NO:

| isomer | enthalpy above the lowest of these (eV) |
| --- | --- |
| CN[C@H]1[C@H]2C[C@H]2C[C@@H](C)[C@H]1OC(F)(F)F | 0.090 |
| CN[C@H]1[C@H]2C[C@H]2C[C@@H](C)[C@@H]1OC(F)(F)F | 0.056 |
| CN[C@H]1[C@H]2C[C@H]2C[C@H](C)[C@H]1OC(F)(F)F | 0.000 |